## Calculated enthalpies of isomers (isolated molecules, 298.15 K)

### C12H18O2 (±1 kJ/mol)

isomer: relative enthalpy (kJ/mol)
O=C(/C=C(/O)C1CCC1)CC1CCC1: 42.8
O=C(/C=C(\O)C1CCC1)CC1CCC1: 0.0

### C6H6F2O2 (±1.9 kJ/mol)

C=CCC(=O)C(=O)C(F)F: 14.3
COc1ccc(C(F)F)o1: 0.0

### C12H15N3O (±3 kJ/mol)

CC(C)(C/C=N/O)c1ccc2c[nH]nc2c1: 320.7
Cc1cc(Oc2ccn[nH]2)ncc1C(C)C: 195.3
OCCn1ncnc1CCc1ccccc1: 144.9
CC(=O)Nc1ccc2c(N(C)C)c[nH]c2c1: 116.3
CC(C)(C)[C@H](O)c1ncc2ncccc2n1: 110.7
Cc1ccc([C@H](N)C(=O)NCCC#N)cc1: 90.4
CC(=O)Nc1ccc2nc(C(C)C)[nH]c2c1: 17.8
CC(=O)Nc1nc2ccc(C(C)C)cc2[nH]1: 0.0

### C12H11NO4 (±1.1 kJ/mol)

CC(=O)O[C@H]1C(=O)NC(=O)[C@H]1c1ccccc1: 0.7
CC(=O)O[C@H]1C(=O)NC(=O)[C@@H]1c1ccccc1: 0.0